**Bonds broken and formed, calculated (isolated molecules, 298.15 K, bond dissociation enthalpies in kJ/mol, from a machine-learned potential, ±2 kJ/mol)**

CC(=O)NCN(C)C(=O)CBr + Cl (hydrogen chloride) -> CN(CNC(=O)CCl)C(=O)CBr + [H][H] (hydrogen)
Broken: C-H in CC(=O)NCN(C)C(=O)CBr 412, Cl-H in Cl (hydrogen chloride) 431
Formed: C-Cl in CN(CNC(=O)CCl)C(=O)CBr 331, H-H in [H][H] (hydrogen) 435
ΔH = 843 - 766 = 77 kJ/mol

CC(=O)NCN(C)C(=O)CC(=O)O + N (ammonia) -> NO (hydroxylamine) + CC(=O)NCN(C)C(=O)CC=O
Broken: O-C in CC(=O)NCN(C)C(=O)CC(=O)O 458, N-H in N (ammonia) 449
Formed: O-N in NO (hydroxylamine) 266, C-H in CC(=O)NCN(C)C(=O)CC=O 375
ΔH = 907 - 641 = 266 kJ/mol

CC(=O)NCN(C)C(=O)CC(C)C + CCl (chloromethane) -> CC(=O)NCN(C)C(C)=O + CC(C)CCl
Broken: C-C in CC(=O)NCN(C)C(=O)CC(C)C 366, C-Cl in CCl (chloromethane) 350
Formed: C-C in CC(=O)NCN(C)C(C)=O 367, C-Cl in CC(C)CCl 358
ΔH = 716 - 725 = -9 kJ/mol